**Conformers (computed, isolated molecules, atoms numbered as in the SMILES, hydrogens last, ±0.1 kcal/mol)**

**CO[C@H]1CC[C@@H](S)CC1**

| conformer | shape | ΔE (kcal/mol) |
| --- | --- | --- |
| 1 | C1-O2-C3-C4 164°; C5-C6-S7-H19 63°; O2 on C3 equatorial; S7 on C6 axial | 0.00 |
| 2 | C1-O2-C3-C4 165°; C5-C6-S7-H19 -61°; O2 on C3 equatorial; S7 on C6 axial | 0.21 |
| 3 | C1-O2-C3-C4 64°; C5-C6-S7-H19 -65° | 4.45 |
| 4 | C1-O2-C3-C4 159°; C5-C6-S7-H19 -66° | 4.56 |
| 5 | C1-O2-C3-C4 159°; C5-C6-S7-H19 66° | 4.80 |

**CO[C@H]1CC[C@H](S)CC1**

| conformer | shape | ΔE (kcal/mol) |
| --- | --- | --- |
| 1 | C1-O2-C3-C4 164°; C5-C6-S7-H19 -63°; O2 on C3 equatorial; S7 on C6 equatorial | 0.00 |
| 2 | C1-O2-C3-C4 164°; C5-C6-S7-H19 -179°; O2 on C3 equatorial; S7 on C6 equatorial | 0.16 |
| 3 | C1-O2-C3-C4 164°; C5-C6-S7-H19 57°; O2 on C3 equatorial; S7 on C6 equatorial | 0.16 |
| 4 | C1-O2-C3-C4 -68°; C5-C6-S7-H19 58°; O2 on C3 equatorial; S7 on C6 equatorial | 2.35 |
| 5 | C1-O2-C3-C4 80°; C5-C6-S7-H19 65° | 5.26 |

**CO/C=C/N(C)CN(C)C**

| conformer | shape | ΔE (kcal/mol) |
| --- | --- | --- |
| 1 | C1-O2-C3-C4 -4°; C3-C4-N5-C6 -9°; C4-N5-C7-N8 -62°; N5-C7-N8-C9 169° | 0.00 |
| 2 | C1-O2-C3-C4 -3°; C3-C4-N5-C6 -5°; C4-N5-C7-N8 89°; N5-C7-N8-C9 -67° | 0.43 |
| 3 | C1-O2-C3-C4 133°; C3-C4-N5-C6 -4°; C4-N5-C7-N8 90°; N5-C7-N8-C9 169° | 1.10 |
| 4 | C1-O2-C3-C4 -3°; C3-C4-N5-C6 -5°; C4-N5-C7-N8 55°; N5-C7-N8-C9 61° | 1.54 |
| 5 | C1-O2-C3-C4 3°; C3-C4-N5-C6 7°; C4-N5-C7-N8 112°; N5-C7-N8-C9 62° | 1.71 |